Proton affinities of NC(O)c1cncnn1 (calculated, isolated molecules, 298.15 K, machine-learned potential, ±0.5 kcal/mol):

ion formed: atom, proton affinity (kcal/mol)
NC(O)c1cncn[nH+]1: N, 214.2
[NH3+]C(O)c1cncnn1: N, 210.7
NC(O)c1cnc[nH+]n1: N, 210.0
NC(O)c1c[nH+]cnn1: N, 201.5